A distorted molecule: calculated positions (Å), relaxed positions (Å), forces (kJ/mol/Å, ±0.9) and work on the way back, half of force times distance (kJ/mol); atoms in the order of the SMILES, hydrogens last

C=CO[C@@H](/C=C\OC)[C@H]1CO1

atom,x (Å),y (Å),z (Å),x0 (Å),y0 (Å),z0 (Å),Fx (kJ/mol/Å),Fy (kJ/mol/Å),Fz (kJ/mol/Å),work (kJ/mol)
C1,-1.241,-0.763,-2.043,-1.277,-0.759,-2.035,-18.9,9.6,27.4,0.5
C2,-0.912,-1.906,-1.416,-0.920,-1.892,-1.431,-53.3,-3.7,-109.9,1.0
O3,-0.100,-2.060,-0.364,-0.117,-2.052,-0.350,8.2,-26.8,55.2,0.2
C4,0.386,-0.869,0.252,0.403,-0.864,0.255,42.2,0.7,-2.9,0.4
C5,-0.668,-0.174,1.072,-0.637,-0.176,1.077,53.3,-47.3,-18.0,0.8
C6,-1.000,1.106,0.905,-1.002,1.096,0.923,-50.9,-91.8,116.9,1.6
O7,-0.446,1.876,-0.017,-0.458,1.897,-0.027,9.7,122.2,-92.3,1.7
C8,-1.056,3.173,-0.131,-1.068,3.175,-0.122,16.9,-18.6,51.5,0.1
C9,1.558,-1.333,1.089,1.548,-1.339,1.108,-105.3,22.9,28.6,0.7
C10,2.906,-1.380,0.616,2.910,-1.344,0.590,-12.2,180.5,-226.8,6.2
O11,2.475,-0.306,1.459,2.468,-0.326,1.498,-11.5,-26.4,63.1,1.5
H12,-1.918,-0.835,-2.892,-1.914,-0.833,-2.901,24.2,3.0,20.2,0.0
H13,-0.950,0.237,-1.692,-0.973,0.221,-1.702,-10.4,-63.6,-25.6,0.8
H14,-1.270,-2.885,-1.785,-1.256,-2.857,-1.783,24.8,66.8,29.4,1.1
H15,0.787,-0.211,-0.516,0.794,-0.191,-0.511,-6.4,19.5,-6.6,0.2
H16,-1.120,-0.744,1.875,-1.114,-0.748,1.861,-4.3,13.0,-9.5,0.0
H17,-1.731,1.537,1.583,-1.756,1.555,1.553,0.2,24.7,-20.9,0.5
H18,-0.518,3.716,-0.896,-0.518,3.727,-0.877,20.2,2.8,3.4,0.0
H19,-0.991,3.688,0.844,-1.007,3.704,0.830,-3.2,-10.1,-49.2,0.3
H20,-2.095,3.092,-0.442,-2.112,3.085,-0.425,-9.9,-12.2,7.0,0.2
H21,1.288,-2.031,1.857,1.281,-2.040,1.893,-11.1,-15.0,53.3,1.1
H22,3.622,-2.038,1.002,3.638,-2.033,0.998,81.3,-81.3,56.0,0.3
H23,3.064,-0.978,-0.403,3.086,-1.004,-0.423,16.3,-69.2,49.5,0.6

Sum of the work: 19.8 kJ/mol. Energy above the relaxed shape: 19.6 kJ/mol